Bond lengths and angles, calculated (gas phase, atoms numbered as in the SMILES, hydrogens last)

COc1cncc(Cl)c1F:

| bond | length (Å) |
| --- | --- |
| C1-O2 | 1.420 |
| O2-C3 | 1.348 |
| C3:C4 | 1.392 |
| C4:N5 | 1.339 |
| N5:C6 | 1.325 |
| C6:C7 | 1.395 |
| C7-Cl8 | 1.717 |
| C7:C9 | 1.380 |
| C9-F10 | 1.324 |
| C9:C3 | 1.397 |

| angle | value (degrees) |
| --- | --- |
| C1-O2-C3 | 116.4 |
| O2-C3-C4 | 126.3 |
| O2-C3-C9 | 116.4 |
| C4-C3-C9 | 117.2 |
| C3-C4-N5 | 123.4 |
| C4-N5-C6 | 118.6 |
| N5-C6-C7 | 122.6 |
| C6-C7-Cl8 | 121.1 |
| C6-C7-C9 | 118.6 |
| Cl8-C7-C9 | 120.3 |
| C7-C9-F10 | 121.0 |
| C7-C9-C3 | 119.7 |
| F10-C9-C3 | 119.3 |

COc1cncc(OC2(C(F)(F)F)CCCC2)c1:

| bond | length (Å) |
| --- | --- |
| C1-O2 | 1.417 |
| O2-C3 | 1.354 |
| C3:C4 | 1.400 |
| C4:N5 | 1.326 |
| N5:C6 | 1.338 |
| C6:C7 | 1.385 |
| C7-O8 | 1.377 |
| O8-C9 | 1.432 |
| C9-C10 | 1.525 |
| C10-F11 | 1.334 |
| C10-F12 | 1.339 |
| C10-F13 | 1.341 |
| C9-C14 | 1.524 |
| C14-C15 | 1.527 |
| C15-C16 | 1.540 |
| C16-C17 | 1.545 |
| C7:C18 | 1.392 |
| C18:C3 | 1.387 |
| C17-C9 | 1.529 |

| angle | value (degrees) |
| --- | --- |
| C1-O2-C3 | 116.5 |
| O2-C3-C4 | 116.2 |
| O2-C3-C18 | 125.0 |
| C4-C3-C18 | 118.8 |
| C3-C4-N5 | 123.2 |
| C4-N5-C6 | 118.1 |
| N5-C6-C7 | 122.4 |
| C6-C7-O8 | 120.1 |
| C6-C7-C18 | 119.9 |
| O8-C7-C18 | 119.8 |
| C7-O8-C9 | 120.6 |
| O8-C9-C10 | 108.8 |
| O8-C9-C14 | 104.7 |
| O8-C9-C17 | 114.3 |